Conformers (calculated, isolated molecules, atoms numbered as in the SMILES, hydrogens last, ±0.4 kJ/mol)

**COCC(=O)[C@@H]1CCO1**

conformer: shape | ΔE (kJ/mol)
- 1: C1-O2-C3-C4 -74°; O2-C3-C4-O5 -1°; C3-C4-C6-C7 107° | 0.0
- 2: C1-O2-C3-C4 172°; O2-C3-C4-O5 126°; C3-C4-C6-C7 79° | 0.2
- 3: C1-O2-C3-C4 74°; O2-C3-C4-O5 -1°; C3-C4-C6-C7 95° | 0.3
- 4: C1-O2-C3-C4 -169°; O2-C3-C4-O5 -145°; C3-C4-C6-C7 156° | 1.1
- 5: C1-O2-C3-C4 -75°; O2-C3-C4-O5 113°; C3-C4-C6-C7 83° | 1.6

19
COCC(=O)[C@@H]1CCO1 conformer 1, 0.0 kJ/mol
C -1.4918 1.5075 -2.4919
O -0.4029 0.6058 -2.4253
C -0.3838 -0.1255 -1.2396
C 0.0483 0.6762 -0.0265
O 0.3607 1.8429 -0.0717
C 0.0935 -0.0643 1.2910
C 1.4960 -0.3796 1.8382
C 1.0036 -1.8321 1.8540
O -0.2280 -1.4656 1.1877
H -1.4482 1.9810 -3.4677
H -2.4406 0.9706 -2.3950
H -1.4229 2.2712 -1.7177
H 0.3191 -0.9508 -1.3625
H -1.3565 -0.5839 -1.0156
H -0.5593 0.4502 2.0000
H 1.7384 0.0628 2.7979
H 2.2943 -0.1793 1.1291
H 1.5748 -2.5509 1.2696
H 0.8054 -2.2364 2.8461

19
COCC(=O)[C@@H]1CCO1 conformer 2, 0.2 kJ/mol
C -1.8677 -1.5508 -0.7833
O -1.2238 -0.4669 -0.1490
C -0.7021 -0.8436 1.1046
C 0.1475 0.2939 1.6321
O -0.0425 0.7762 2.7256
C 1.2602 0.8095 0.7455
C 0.8320 1.7604 -0.3914
C 1.3992 0.6782 -1.3179
O 1.7486 -0.1633 -0.1931
H -1.1616 -2.3637 -0.9745
H -2.6901 -1.9313 -0.1715
H -2.2630 -1.1844 -1.7260
H -0.0642 -1.7302 1.0021
H -1.4972 -1.0472 1.8258
H 2.0506 1.1892 1.3937
H -0.2380 1.9155 -0.4743
H 1.3555 2.7105 -0.3984
H 2.2844 0.9582 -1.8870
H 0.6723 0.1899 -1.9630

19
COCC(=O)[C@@H]1CCO1 conformer 3, 0.3 kJ/mol
C 0.2446 -0.4026 2.9415
O 1.1955 0.3856 2.2520
C 1.0882 0.2735 0.8678
C -0.1052 1.0029 0.2797
O -0.9133 1.6072 0.9450
C -0.2775 0.9140 -1.2203
C -1.2356 -0.1965 -1.6926
C -0.0053 -0.7564 -2.4176
O 0.8344 0.3019 -1.9014
H 0.4426 -0.2776 4.0016
H -0.7729 -0.0787 2.7244
H 0.3583 -1.4591 2.6783
H 1.9885 0.6943 0.4197
H 1.0444 -0.7755 0.5421
H -0.4997 1.9101 -1.6041
H -1.6325 -0.8200 -0.8961
H -2.0462 0.1427 -2.3280
H 0.3406 -1.7352 -2.0867
H -0.0491 -0.7308 -3.5052

19
COCC(=O)[C@@H]1CCO1 conformer 4, 1.1 kJ/mol
C -2.9887 -0.3570 -0.6952
O -1.8317 0.3568 -0.3200
C -0.8379 0.2988 -1.3112
C 0.4510 0.8428 -0.7347
O 1.2315 1.4749 -1.4079
C 0.7235 0.4826 0.7124
C 2.1910 0.5055 1.1394
C 2.0364 -1.0146 1.2678
O 0.6429 -0.9559 0.8706
H -3.4328 0.0591 -1.6038
H -3.6974 -0.2707 0.1226
H -2.7551 -1.4118 -0.8633
H -1.1042 0.8819 -2.1970
H -0.6508 -0.7396 -1.6140
H 0.0116 0.9962 1.3593
H 2.3877 1.0300 2.0683
H 2.8651 0.8508 0.3621
H 2.1367 -1.4170 2.2742
H 2.6213 -1.6127 0.5704

**CCc1c(S)cccc1OC**

- 1: C1-C2-C3-C4 -92°; C3-C4-S5-H17 -180°; C8-C9-O10-C11 -1° | 0.0
- 2: C1-C2-C3-C4 -93°; C3-C4-S5-H17 40°; C8-C9-O10-C11 -1° | 3.0
- 3: C1-C2-C3-C4 90°; C3-C4-S5-H17 52°; C8-C9-O10-C11 0° | 5.9

**C#CC(=S)Cc1ccccc1**

- 1: C2-C3-C5-C6 -67°; C3-C5-C6-C7 102° | 0.0
- 2: C2-C3-C5-C6 72°; C3-C5-C6-C7 81° | 0.1

19
C#CC(=S)Cc1ccccc1 conformer 1, 0.0 kJ/mol
C -1.4060 2.5164 -1.7833
C -0.8581 1.4743 -2.0565
C -0.2351 0.2247 -2.3414
S 0.8255 0.0711 -3.5677
C -0.6018 -0.9125 -1.4150
C -0.0595 -0.6606 -0.0277
C -0.8857 -0.2016 0.9946
C -0.3672 0.0504 2.2608
C 0.9845 -0.1510 2.5129
C 1.8168 -0.6055 1.4942
C 1.2971 -0.8566 0.2304
H -1.8687 3.4463 -1.5622
H -1.6896 -0.9914 -1.3747
H -0.1944 -1.8319 -1.8293
H -1.9382 -0.0432 0.7993
H -1.0194 0.4016 3.0481
H 1.3873 0.0414 3.4970
H 2.8685 -0.7659 1.6849
H 1.9441 -1.2060 -0.5643

19
C#CC(=S)Cc1ccccc1 conformer 2, 0.1 kJ/mol
C -1.0948 -0.8166 3.1835
C -0.5989 0.1435 2.6420
C 0.0276 1.2435 1.9875
S -0.4663 2.7738 2.2447
C 1.1383 0.8819 1.0269
C 0.5659 0.2496 -0.2202
C 0.0386 1.0585 -1.2263
C -0.5158 0.4914 -2.3671
C -0.5543 -0.8923 -2.5100
C -0.0348 -1.7042 -1.5085
C 0.5219 -1.1345 -0.3681
H -1.5482 -1.6454 3.6685
H 1.8131 0.1795 1.5188
H 1.6844 1.7896 0.7805
H 0.0627 2.1346 -1.1102
H -0.9177 1.1273 -3.1431
H -0.9844 -1.3335 -3.3976
H -0.0615 -2.7796 -1.6140
H 0.9242 -1.7670 0.4126

**ClCc1cccc(/C=C/[C@@H]2CO2)c1**

- 1: Cl1-C2-C3-C4 -84°; C6-C7-C8-C9 -171°; C8-C9-C10-C11 69° | 0.0
- 2: Cl1-C2-C3-C4 83°; C6-C7-C8-C9 -169°; C8-C9-C10-C11 69° | 0.1
- 3: Cl1-C2-C3-C4 -96°; C6-C7-C8-C9 168°; C8-C9-C10-C11 68° | 0.2
- 4: Cl1-C2-C3-C4 81°; C6-C7-C8-C9 -179°; C8-C9-C10-C11 68° | 0.2
- 5: Cl1-C2-C3-C4 89°; C6-C7-C8-C9 -12°; C8-C9-C10-C11 68° | 0.3

**ClCc1cccc(/C=C\[C@@H]2CO2)c1**

- 1: Cl1-C2-C3-C4 -81°; C6-C7-C8-C9 146°; C8-C9-C10-C11 178° | 0.0
- 2: Cl1-C2-C3-C4 86°; C6-C7-C8-C9 -37°; C8-C9-C10-C11 -178° | 1.0
- 3: Cl1-C2-C3-C4 84°; C6-C7-C8-C9 145°; C8-C9-C10-C11 180° | 1.0
- 4: Cl1-C2-C3-C4 -95°; C6-C7-C8-C9 -38°; C8-C9-C10-C11 -176° | 1.2
- 5: Cl1-C2-C3-C4 -101°; C6-C7-C8-C9 146°; C8-C9-C10-C11 -54° | 2.6

**C=C[C@@H]1C(=O)NC(=O)[C@@H]1C(C)=O**

- 1: C1-C2-C3-C4 -127°; C7-C9-C10-C11 95° | 0.0
- 2: C1-C2-C3-C4 -2°; C7-C9-C10-C11 -26° | 5.9
- 3: C1-C2-C3-C4 -130°; C7-C9-C10-C11 -24° | 8.6
- 4: C1-C2-C3-C4 89°; C7-C9-C10-C11 21° | 14.5